**Computed vibrations (isolated molecules, harmonic)**

CC/C=C/N(C)CC(C)C, C9H19N:

Harmonic vibrations (cm^-1): 44, 50, 83, 125, 129, 180, 223, 238, 249, 257, 266, 316, 338, 349, 397, 415, 466, 491, 610, 778, 801, 828, 878, 914, 927, 934, 962, 963, 980, 1045, 1093, 1104, 1143, 1150, 1155, 1162, 1205, 1256, 1264, 1297, 1323, 1335, 1349, 1374, 1395, 1400, 1407, 1410, 1423, 1426, 1459, 1485, 1490, 1492, 1494, 1501, 1504, 1511, 1512, 1517, 1526, 1710, 2970, 3013, 3016, 3020, 3024, 3028, 3031, 3058, 3065, 3070, 3095, 3100, 3106, 3111, 3111, 3120, 3121, 3149, 3163
Zero-point energy: 7.283 eV
Entropy at 298.15 K (vibrations below 60 cm^-1 counted as 60): 464.0 J/(mol K)
Rotational constants (GHz): 2.185, 0.617, 0.539

CC/C=C/N(C)CC1CC1, C9H17N:

Harmonic vibrations (cm^-1): 40, 60, 85, 125, 132, 173, 236, 254, 273, 304, 318, 370, 396, 476, 515, 591, 776, 780, 808, 813, 846, 882, 912, 926, 960, 964, 1019, 1046, 1051, 1077, 1094, 1100, 1138, 1148, 1151, 1166, 1203, 1223, 1250, 1261, 1294, 1321, 1348, 1356, 1396, 1407, 1411, 1428, 1458, 1473, 1486, 1490, 1493, 1504, 1512, 1517, 1523, 1711, 2983, 3016, 3024, 3033, 3060, 3073, 3079, 3108, 3114, 3125, 3140, 3142, 3144, 3160, 3164, 3226, 3239
Zero-point energy: 6.689 eV
Entropy at 298.15 K (vibrations below 60 cm^-1 counted as 60): 446.2 J/(mol K)
Rotational constants (GHz): 2.309, 0.589, 0.541

CC/C=C/N(C)CCOC, C8H17NO:

Harmonic vibrations (cm^-1): 29, 56, 84, 103, 129, 138, 166, 232, 246, 264, 276, 304, 351, 364, 441, 470, 554, 568, 779, 808, 834, 863, 926, 962, 974, 1038, 1053, 1094, 1104, 1115, 1151, 1156, 1174, 1188, 1213, 1253, 1258, 1293, 1298, 1322, 1349, 1392, 1400, 1410, 1413, 1426, 1459, 1479, 1480, 1490, 1490, 1500, 1504, 1508, 1512, 1520, 1524, 1711, 2969, 2994, 3002, 3009, 3017, 3032, 3040, 3049, 3059, 3076, 3096, 3108, 3112, 3135, 3137, 3140, 3166
Zero-point energy: 6.654 eV
Entropy at 298.15 K (vibrations below 60 cm^-1 counted as 60): 464.3 J/(mol K)
Rotational constants (GHz): 1.840, 0.622, 0.544

CC/C=C\N(C)CCOC, C8H17NO:

Harmonic vibrations (cm^-1): 41, 55, 83, 91, 107, 158, 199, 218, 229, 240, 251, 300, 346, 387, 406, 489, 546, 694, 731, 795, 808, 865, 907, 950, 994, 1042, 1056, 1082, 1098, 1101, 1137, 1156, 1171, 1186, 1196, 1244, 1251, 1275, 1301, 1323, 1344, 1372, 1397, 1413, 1432, 1442, 1468, 1480, 1485, 1496, 1500, 1504, 1506, 1508, 1513, 1520, 1522, 1700, 2965, 2971, 2981, 2994, 3008, 3022, 3037, 3049, 3067, 3099, 3113, 3118, 3120, 3129, 3138, 3162, 3169
Zero-point energy: 6.649 eV
Entropy at 298.15 K (vibrations below 60 cm^-1 counted as 60): 466.3 J/(mol K)
Rotational constants (GHz): 1.883, 0.669, 0.537

CC/C=C/N(C)CF, C6H12FN:

Harmonic vibrations (cm^-1): 52, 90, 126, 139, 178, 241, 255, 297, 358, 389, 478, 537, 607, 781, 820, 896, 927, 941, 958, 1040, 1082, 1097, 1117, 1155, 1157, 1264, 1270, 1306, 1335, 1352, 1405, 1412, 1414, 1416, 1463, 1491, 1493, 1505, 1513, 1522, 1530, 1724, 3016, 3023, 3036, 3066, 3081, 3094, 3111, 3119, 3136, 3147, 3162, 3168
Zero-point energy: 4.791 eV
Entropy at 298.15 K (vibrations below 60 cm^-1 counted as 60): 401.6 J/(mol K)
Rotational constants (GHz): 3.732, 0.905, 0.835

CC/C=C\N(C)CF, C6H12FN:

Harmonic vibrations (cm^-1): 48, 86, 136, 156, 181, 195, 248, 280, 340, 434, 496, 548, 697, 746, 813, 842, 920, 937, 965, 1042, 1065, 1100, 1103, 1141, 1157, 1248, 1286, 1312, 1338, 1363, 1412, 1414, 1426, 1453, 1478, 1494, 1499, 1507, 1513, 1524, 1532, 1713, 3012, 3024, 3037, 3086, 3096, 3101, 3120, 3120, 3130, 3145, 3162, 3170
Zero-point energy: 4.798 eV
Entropy at 298.15 K (vibrations below 60 cm^-1 counted as 60): 400.3 J/(mol K)
Rotational constants (GHz): 3.214, 1.235, 0.986